Proton affinities, computed (isolated molecules, 298.15 K, ±0.5 kcal/mol)

CC(=O)C(O)C#N:

ion formed,atom,proton affinity (kcal/mol)
CC(=[OH+])C(O)C#N,O,182.9
CC(=O)C(O)C#[NH+],N,181.6

CC(=O)C(O)C(=O)O:

ion formed,atom,proton affinity (kcal/mol)
CC(=[OH+])C(O)C(=O)O,O,194.4
CC(=O)C(O)C(O)=[OH+],O,192.9
CC(=O)C([OH2+])C(=O)O,O,189.3

CC(=O)C(O)C(C)(C)C:

ion formed,atom,proton affinity (kcal/mol)
CC(=[OH+])C(O)C(C)(C)C,O,203.7

CC(=O)C(O)C(C)C:

ion formed,atom,proton affinity (kcal/mol)
CC(=[OH+])C(O)C(C)C,O,200.5

CC(=O)C(O)C1CC1:

ion formed,atom,proton affinity (kcal/mol)
CC(=O)C([OH2+])C1CC1,O,197.9
CC(=[OH+])C(O)C1CC1,O,195.1

CC(=O)C(O)C1CCC1:

ion formed,atom,proton affinity (kcal/mol)
CC(=[OH+])C(O)C1CCC1,O,202.8

CC(=O)C(O)C1CO1:

ion formed,atom,proton affinity (kcal/mol)
CC(=[OH+])C(O)C1CO1,O,197.9
CC(=O)C([OH2+])C1CO1,O,194.2

CC(=O)C(O)CN:

ion formed,atom,proton affinity (kcal/mol)
CC(=O)C(O)C[NH3+],N,220.7

CC(=O)C(O)F:

ion formed,atom,proton affinity (kcal/mol)
CC(=[OH+])C(O)F,O,186.7

CC(=O)C(O)S(C)=O:

ion formed,atom,proton affinity (kcal/mol)
CC(=O)C(O)S(C)=[OH+],O,208.0

CC(=O)C(O)[N+](=O)[O-]:

ion formed,atom,proton affinity (kcal/mol)
CC(=[OH+])C(O)[N+](=O)[O-],O,184.5
CC(=O)C([OH2+])[N+](=O)[O-],O,175.8

CC(=O)NC(O)C(C)=O:

ion formed,atom,proton affinity (kcal/mol)
CC(=O)C(O)NC(C)=[OH+],O,210.5